## Bond lengths and angles, calculated (isolated molecules, atoms numbered as in the SMILES, hydrogens last)

### CC(=O)O[C@@H](O)CC(=O)CO

{"bond": "C1-C2", "length_angstrom": 1.496}
{"bond": "C2=O3", "length_angstrom": 1.207}
{"bond": "C2-O4", "length_angstrom": 1.347}
{"bond": "O4-C5", "length_angstrom": 1.447}
{"bond": "C5-O6", "length_angstrom": 1.380}
{"bond": "C5-C7", "length_angstrom": 1.509}
{"bond": "C7-C8", "length_angstrom": 1.509}
{"bond": "C8=O9", "length_angstrom": 1.212}
{"bond": "C8-C10", "length_angstrom": 1.505}
{"bond": "C10-O11", "length_angstrom": 1.395}

{"angle": "C1-C2-O3", "value_degrees": 125.6}
{"angle": "C1-C2-O4", "value_degrees": 111.6}
{"angle": "O3-C2-O4", "value_degrees": 122.7}
{"angle": "C2-O4-C5", "value_degrees": 114.3}
{"angle": "O4-C5-O6", "value_degrees": 111.6}
{"angle": "O4-C5-C7", "value_degrees": 105.5}
{"angle": "O6-C5-C7", "value_degrees": 108.8}
{"angle": "C5-C7-C8", "value_degrees": 110.2}
{"angle": "C7-C8-O9", "value_degrees": 122.0}
{"angle": "C7-C8-C10", "value_degrees": 117.8}
{"angle": "O9-C8-C10", "value_degrees": 120.2}
{"angle": "C8-C10-O11", "value_degrees": 111.8}

### C=C[C@@H](S/C=C/OC)C(N)=O

{"bond": "C1=C2", "length_angstrom": 1.331}
{"bond": "C2-C3", "length_angstrom": 1.498}
{"bond": "C3-S4", "length_angstrom": 1.830}
{"bond": "S4-C5", "length_angstrom": 1.754}
{"bond": "C5=C6", "length_angstrom": 1.341}
{"bond": "C6-O7", "length_angstrom": 1.344}
{"bond": "O7-C8", "length_angstrom": 1.420}
{"bond": "C3-C9", "length_angstrom": 1.526}
{"bond": "C9-N10", "length_angstrom": 1.361}
{"bond": "C9=O11", "length_angstrom": 1.214}

{"angle": "C1-C2-C3", "value_degrees": 123.1}
{"angle": "C2-C3-S4", "value_degrees": 107.8}
{"angle": "C2-C3-C9", "value_degrees": 112.0}
{"angle": "S4-C3-C9", "value_degrees": 111.6}
{"angle": "C3-S4-C5", "value_degrees": 99.9}
{"angle": "S4-C5-C6", "value_degrees": 119.6}
{"angle": "C5-C6-O7", "value_degrees": 127.4}
{"angle": "C6-O7-C8", "value_degrees": 115.9}
{"angle": "C3-C9-N10", "value_degrees": 115.4}
{"angle": "C3-C9-O11", "value_degrees": 121.1}
{"angle": "N10-C9-O11", "value_degrees": 123.5}

### CCc1nc2c(s1)[C@@H]([C@@H](/C=C\C(F)(F)F)Cc1cn[nH]c1)CN2

{"bond": "C1-C2", "length_angstrom": 1.526}
{"bond": "C2-C3", "length_angstrom": 1.496}
{"bond": "C3:N4", "length_angstrom": 1.308}
{"bond": "N4:C5", "length_angstrom": 1.359}
{"bond": "C5:C6", "length_angstrom": 1.359}
{"bond": "C6:S7", "length_angstrom": 1.711}
{"bond": "C6-C8", "length_angstrom": 1.500}
{"bond": "C8-C9", "length_angstrom": 1.544}
{"bond": "C9-C10", "length_angstrom": 1.499}
{"bond": "C10=C11", "length_angstrom": 1.333}
{"bond": "C11-C12", "length_angstrom": 1.496}
{"bond": "C12-F13", "length_angstrom": 1.343}
{"bond": "C12-F14", "length_angstrom": 1.342}
{"bond": "C12-F15", "length_angstrom": 1.337}
{"bond": "C9-C16", "length_angstrom": 1.548}
{"bond": "C16-C17", "length_angstrom": 1.499}
{"bond": "C17:C18", "length_angstrom": 1.411}
{"bond": "C18:N19", "length_angstrom": 1.329}
{"bond": "N19:N20", "length_angstrom": 1.343}
{"bond": "N20:C21", "length_angstrom": 1.352}
{"bond": "C8-C22", "length_angstrom": 1.560}
{"bond": "C22-N23", "length_angstrom": 1.480}
{"bond": "S7:C3", "length_angstrom": 1.739}
{"bond": "C21:C17", "length_angstrom": 1.381}
{"bond": "N23-C5", "length_angstrom": 1.399}

{"angle": "C1-C2-C3", "value_degrees": 111.6}
{"angle": "C2-C3-N4", "value_degrees": 124.0}
{"angle": "C2-C3-S7", "value_degrees": 121.0}
{"angle": "N4-C3-S7", "value_degrees": 115.0}
{"angle": "C3-N4-C5", "value_degrees": 108.7}
{"angle": "N4-C5-C6", "value_degrees": 118.5}
{"angle": "N4-C5-N23", "value_degrees": 128.0}
{"angle": "C6-C5-N23", "value_degrees": 113.2}
{"angle": "C5-C6-S7", "value_degrees": 108.3}
{"angle": "C5-C6-C8", "value_degrees": 110.5}
{"angle": "S7-C6-C8", "value_degrees": 140.7}
{"angle": "C6-S7-C3", "value_degrees": 89.5}
{"angle": "C6-C8-C9", "value_degrees": 116.0}
{"angle": "C6-C8-C22", "value_degrees": 99.3}

### CCc1nc2c(s1)[C@@H]([C@H](/C=C/C(F)(F)F)Cc1cn[nH]c1)CN2

{"bond": "C1-C2", "length_angstrom": 1.526}
{"bond": "C2-C3", "length_angstrom": 1.495}
{"bond": "C3:N4", "length_angstrom": 1.308}
{"bond": "N4:C5", "length_angstrom": 1.361}
{"bond": "C5:C6", "length_angstrom": 1.360}
{"bond": "C6:S7", "length_angstrom": 1.712}
{"bond": "C6-C8", "length_angstrom": 1.502}
{"bond": "C8-C9", "length_angstrom": 1.533}
{"bond": "C9-C10", "length_angstrom": 1.496}
{"bond": "C10=C11", "length_angstrom": 1.329}
{"bond": "C11-C12", "length_angstrom": 1.490}
{"bond": "C12-F13", "length_angstrom": 1.334}
{"bond": "C12-F14", "length_angstrom": 1.342}
{"bond": "C12-F15", "length_angstrom": 1.342}
{"bond": "C9-C16", "length_angstrom": 1.543}
{"bond": "C16-C17", "length_angstrom": 1.493}
{"bond": "C17:C18", "length_angstrom": 1.413}
{"bond": "C18:N19", "length_angstrom": 1.329}
{"bond": "N19:N20", "length_angstrom": 1.342}
{"bond": "N20:C21", "length_angstrom": 1.352}
{"bond": "C8-C22", "length_angstrom": 1.554}
{"bond": "C22-N23", "length_angstrom": 1.480}
{"bond": "S7:C3", "length_angstrom": 1.742}
{"bond": "C21:C17", "length_angstrom": 1.379}
{"bond": "N23-C5", "length_angstrom": 1.396}

{"angle": "C1-C2-C3", "value_degrees": 111.6}
{"angle": "C2-C3-N4", "value_degrees": 123.9}
{"angle": "C2-C3-S7", "value_degrees": 121.2}
{"angle": "N4-C3-S7", "value_degrees": 115.0}
{"angle": "C3-N4-C5", "value_degrees": 108.8}
{"angle": "N4-C5-C6", "value_degrees": 118.4}
{"angle": "N4-C5-N23", "value_degrees": 128.5}
{"angle": "C6-C5-N23", "value_degrees": 112.9}
{"angle": "C5-C6-S7", "value_degrees": 108.3}
{"angle": "C5-C6-C8", "value_degrees": 109.9}
{"angle": "S7-C6-C8", "value_degrees": 141.0}
{"angle": "C6-S7-C3", "value_degrees": 89.4}
{"angle": "C6-C8-C9", "value_degrees": 117.0}
{"angle": "C6-C8-C22", "value_degrees": 99.4}

### Nc1ccnc(C(F)(F)F)c1

{"bond": "N1-C2", "length_angstrom": 1.376}
{"bond": "C2:C3", "length_angstrom": 1.395}
{"bond": "C3:C4", "length_angstrom": 1.386}
{"bond": "C4:N5", "length_angstrom": 1.333}
{"bond": "N5:C6", "length_angstrom": 1.332}
{"bond": "C6-C7", "length_angstrom": 1.511}
{"bond": "C7-F8", "length_angstrom": 1.333}
{"bond": "C7-F9", "length_angstrom": 1.333}
{"bond": "C7-F10", "length_angstrom": 1.341}
{"bond": "C6:C11", "length_angstrom": 1.382}
{"bond": "C11:C2", "length_angstrom": 1.399}

{"angle": "N1-C2-C3", "value_degrees": 121.6}
{"angle": "N1-C2-C11", "value_degrees": 121.0}
{"angle": "C3-C2-C11", "value_degrees": 117.4}
{"angle": "C2-C3-C4", "value_degrees": 119.1}
{"angle": "C3-C4-N5", "value_degrees": 124.3}
{"angle": "C4-N5-C6", "value_degrees": 115.7}
{"angle": "N5-C6-C7", "value_degrees": 114.1}
{"angle": "N5-C6-C11", "value_degrees": 125.4}
{"angle": "C7-C6-C11", "value_degrees": 120.4}
{"angle": "C6-C7-F8", "value_degrees": 111.5}
{"angle": "C6-C7-F9", "value_degrees": 111.5}
{"angle": "C6-C7-F10", "value_degrees": 111.6}
{"angle": "F8-C7-F9", "value_degrees": 107.6}
{"angle": "F8-C7-F10", "value_degrees": 107.3}